## Bond dissociation enthalpies (calculated, gas phase, 298.15 K, ±0.5 kcal/mol)

### NCC1COC(CN)C1

bond	radicals formed	bond dissociation enthalpy (kcal/mol)
C-N	[NH2] + [CH2]C1COC(CN)C1	85.2
C-C	[CH2]N + NCC1C[CH]CO1	80.4
C-C	NCC1C[CH]OC1 + [CH2]N	79.2
C-N	[CH2]C1CC(CN)CO1 + [NH2]	87.6
N-H	[NH]CC1COC(CN)C1 + [H]	99.5
C-H	N[CH]C1COC(CN)C1 + [H]	91.9
C-H	NC[C]1COC(CN)C1 + [H]	96.7
C-H	NCC1[CH]OC(CN)C1 + [H]	93.2
C-H	NC[C]1CC(CN)CO1 + [H]	93.6
C-H	N[CH]C1CC(CN)CO1 + [H]	92.1
N-H	[NH]CC1CC(CN)CO1 + [H]	100.4
C-H	NCC1[CH]C(CN)OC1 + [H]	98.5

### NCC1COC(N)C1

bond	radicals formed	bond dissociation enthalpy (kcal/mol)
C-N	[NH2] + [CH2]C1COC(N)C1	86.3
C-C	[CH2]N + NC1C[CH]CO1	81.3
C-N	NCC1C[CH]OC1 + [NH2]	88.6
N-H	[NH]CC1COC(N)C1 + [H]	99.6
C-H	N[CH]C1COC(N)C1 + [H]	93.1
C-H	NC[C]1COC(N)C1 + [H]	97.6
C-H	NCC1[CH]OC(N)C1 + [H]	94.6
C-H	NCC1CO[C](N)C1 + [H]	94.6
N-H	[NH]C1CC(CN)CO1 + [H]	103.2
C-H	NCC1[CH]C(N)OC1 + [H]	99.5

### NCC1COC(O)C1

bond	radicals formed	bond dissociation enthalpy (kcal/mol)
C-N	[NH2] + [CH2]C1COC(O)C1	85.6
C-C	[CH2]N + OC1C[CH]CO1	80.7
C-O	NCC1C[CH]OC1 + [OH]	98.8
N-H	[NH]CC1COC(O)C1 + [H]	99.8
C-H	N[CH]C1COC(O)C1 + [H]	91.5
C-H	NC[C]1COC(O)C1 + [H]	97.0
C-H	NCC1[CH]OC(O)C1 + [H]	95.1
C-H	NCC1CO[C](O)C1 + [H]	95.8
O-H	NCC1COC([O])C1 + [H]	105.6
C-H	NCC1[CH]C(O)OC1 + [H]	99.9

### NCC1COC(OS(=O)(=O)O)C1

bond	radicals formed	bond dissociation enthalpy (kcal/mol)
C-N	[NH2] + [CH2]C1COC(OS(=O)(=O)O)C1	86.2
C-C	[CH2]N + O=S(=O)(O)OC1C[CH]CO1	81.9
C-O	NCC1C[CH]OC1 + [O]S(=O)(=O)O	96.4
O-S	NCC1COC([O])C1 + O=[S](=O)O	86.5
O-S	NCC1COC(O[S](=O)=O)C1 + [OH]	95.4
N-H	[NH]CC1COC(OS(=O)(=O)O)C1 + [H]	100.3
C-H	N[CH]C1COC(OS(=O)(=O)O)C1 + [H]	92.4
C-H	NC[C]1COC(OS(=O)(=O)O)C1 + [H]	97.6
C-H	NCC1[CH]OC(OS(=O)(=O)O)C1 + [H]	96.9
C-H	NCC1CO[C](OS(=O)(=O)O)C1 + [H]	101.4
O-H	NCC1COC(OS([O])(=O)=O)C1 + [H]	112.0
C-H	NCC1[CH]C(OS(=O)(=O)O)OC1 + [H]	100.1

### NCC1COC(S)C1

bond	radicals formed	bond dissociation enthalpy (kcal/mol)
C-N	[NH2] + [CH2]C1COC(S)C1	85.9
C-C	[CH2]N + SC1C[CH]CO1	80.8
C-S	NCC1C[CH]OC1 + [SH]	71.7
N-H	[NH]CC1COC(S)C1 + [H]	99.6
C-H	N[CH]C1COC(S)C1 + [H]	92.3
C-H	NC[C]1COC(S)C1 + [H]	97.1
C-H	NCC1[CH]OC(S)C1 + [H]	94.7
C-H	NCC1CO[C](S)C1 + [H]	92.9
S-H	NCC1COC([S])C1 + [H]	87.8
C-H	NCC1[CH]C(S)OC1 + [H]	97.7

### NCC1COC(c2ccccc2)C1

bond	radicals formed	bond dissociation enthalpy (kcal/mol)
C-N	[NH2] + [CH2]C1COC(c2ccccc2)C1	85.4
C-C	[CH2]N + [CH]1COC(c2ccccc2)C1	80.5
C-C	NCC1C[CH]OC1 + [c]1ccccc1	98.0
N-H	[NH]CC1COC(c2ccccc2)C1 + [H]	99.6
C-H	N[CH]C1COC(c2ccccc2)C1 + [H]	91.8
C-H	NC[C]1COC(c2ccccc2)C1 + [H]	97.3
C-H	NCC1[CH]OC(c2ccccc2)C1 + [H]	93.1
C-H	NCC1CO[C](c2ccccc2)C1 + [H]	80.2
C-H	NCC1COC(c2[c]cccc2)C1 + [H]	112.1
C-H	NCC1COC(c2c[c]ccc2)C1 + [H]	112.3
C-H	NCC1COC(c2cc[c]cc2)C1 + [H]	112.9
C-H	NCC1[CH]C(c2ccccc2)OC1 + [H]	99.2